**Effects of one substituent (computed, isolated molecules)**

Length of the C-C bond

| substituent | molecule | length of the C-C bond (Å) |
| --- | --- | --- |
| carboxy | COC(CF)(CC(=O)O)OC | 1.521 |
| fluoro | COC(CF)(CF)OC | 1.527 |
| methylsulfonyl | COC(CF)(CS(C)(=O)=O)OC | 1.530 |
| H | COC(C)(CF)OC | 1.514 |
| fluoromethyl | COC(CF)(CCF)OC | 1.523 |

| substituent | molecule | length of the C-C bond (Å) |
| --- | --- | --- |
| acetyl | CC(=O)CN(C)C(=O)CNC(C)=O | 1.516 |
| methoxycarbonyl | COC(=O)CN(C)C(=O)CNC(C)=O | 1.515 |
| tert-butyl | CC(=O)NCC(=O)N(C)CC(C)(C)C | 1.519 |
| methylthio | CSCN(C)C(=O)CNC(C)=O | 1.520 |
| mercapto | CC(=O)NCC(=O)N(C)CS | 1.517 |

Length of the N:O bond

| substituent | molecule | length of the N:O bond (Å) |
| --- | --- | --- |
| acetamido | CC(=O)Nc1cc(-c2ccccc2)no1 | 1.402 |
| methoxycarbonyl | COC(=O)c1cc(-c2ccccc2)no1 | 1.382 |
| carbamoyl | NC(=O)c1cc(-c2ccccc2)no1 | 1.388 |
| acetyl | CC(=O)c1cc(-c2ccccc2)no1 | 1.383 |
| cyclopropyl | c1ccc(-c2cc(C3CC3)on2)cc1 | 1.392 |